## Reaction energies, computed (gas phase, 298.15 K, from a machine-learned potential, ±3 kJ/mol)

reaction	type	ΔH (kJ/mol)	Gibbs energy of reaction (kJ/mol)
CC1CCN(C(C)C)C1 + chlorine, ClCl ⇌ CC1CN(C(C)C)CC1Cl + hydrogen chloride, Cl	chlorination of a saturated carbon	-130	-127
CC1CCN(C(C)C)C1 + chlorine, ClCl ⇌ CC1CCN(C(C)(C)Cl)C1 + hydrogen chloride, Cl	chlorination of a saturated carbon	-162	-157
CC1CCN(C(C)C)C1 + methane, C ⇌ ethane, CC + CCN1CCC(C)C1	exchange of groups with methane	19	14